Relaxed molecules, calculated positions (Å). Atoms in the order of the SMILES, hydrogens last

## C/[N+]([O-])=C/c1ccc(C#N)cc1

Angles: C1–N2–O3 115°, C1–N2–C4 120°, O3–N2–C4 126°, N2–C4–C5 126°, C4–C5–C6 116°, C4–C5–C12 125°, C6–C5–C12 119°, C5–C6–C7 121°, C6–C7–C8 119°, C7–C8–C9 120°, C7–C8–C11 120°, C9–C8–C11 120°, C8–C9–N10 180°, C8–C11–C12 120°, C5–C12–C11 120°

atom x y z
C1 -3.696 -0.271 -0.648
N2 -2.251 -0.077 -0.821
O3 -1.893 0.191 -2.009
C4 -1.452 -0.190 0.215
C5 -0.014 -0.036 0.202
C6 0.644 -0.197 1.433
C7 2.016 -0.074 1.531
C8 2.764 0.216 0.386
C9 4.188 0.350 0.480
N10 5.339 0.459 0.564
C11 2.124 0.378 -0.844
C12 0.746 0.254 -0.942
H13 -3.933 -0.486 0.389
H14 -3.992 -1.091 -1.294
H15 -4.185 0.640 -0.977
H16 -1.940 -0.424 1.148
H17 0.066 -0.422 2.319
H18 2.515 -0.199 2.480
H19 2.711 0.601 -1.723
H20 0.245 0.378 -1.887

## C[C@H](OO)P(C)C

Angles: C1–C2–O3 112°, C1–C2–P5 112°, O3–C2–P5 108°, C2–O3–O4 107°, C2–P5–C6 101°, C2–P5–C7 100°, C6–P5–C7 100°

atom x y z
C1 1.005 0.029 1.815
C2 0.501 -0.584 0.523
O3 1.228 -0.124 -0.610
O4 2.565 -0.711 -0.535
P5 -1.295 -0.210 0.235
C6 -1.196 1.545 -0.299
C7 -1.522 -1.021 -1.395
H8 2.050 -0.229 1.974
H9 0.911 1.114 1.790
H10 0.428 -0.348 2.659
H11 0.581 -1.675 0.562
H12 3.088 0.080 -0.365
H13 -2.188 1.855 -0.629
H14 -0.917 2.175 0.543
H15 -0.487 1.692 -1.111
H16 -1.431 -2.101 -1.276
H17 -2.527 -0.807 -1.754
H18 -0.793 -0.680 -2.128

## CC(=O)N/N=C/C=C\Cl

Angles: C1–C2–O3 124°, C1–C2–N4 116°, O3–C2–N4 119°, C2–N4–N5 122°, N4–N5–C6 116°, N5–C6–C7 119°, C6–C7–C8 125°, C7–C8–Cl9 124°

atom x y z
C1 -0.093 2.515 1.347
C2 -0.788 2.324 0.031
O3 -1.422 3.185 -0.541
N4 -0.676 1.077 -0.543
N5 0.006 0.068 0.046
C6 0.029 -1.051 -0.587
C7 0.741 -2.165 -0.010
C8 0.843 -3.382 -0.554
Cl9 0.123 -3.820 -2.058
H10 0.974 2.329 1.240
H11 -0.269 3.533 1.673
H12 -0.468 1.807 2.084
H13 -1.138 0.943 -1.435
H14 -0.474 -1.180 -1.545
H15 1.229 -1.994 0.940
H16 1.387 -4.188 -0.088

## N#CC/C=C/C=C/C=C/c1ccncc1

Angles: N1–C2–C3 179°, C2–C3–C4 113°, C3–C4–C5 125°, C4–C5–C6 123°, C5–C6–C7 123°, C6–C7–C8 124°, C7–C8–C9 123°, C8–C9–C10 126°, C9–C10–C11 120°, C9–C10–C15 124°, C11–C10–C15 117°, C10–C11–C12 120°, C11–C12–N13 124°, C12–N13–C14 116°, N13–C14–C15 124°, C10–C15–C14 119°

atom x y z
N1 -2.074 -0.563 5.916
C2 -1.051 -0.036 5.808
C3 0.241 0.625 5.638
C4 0.674 0.720 4.201
C5 -0.026 0.264 3.154
C6 0.425 0.376 1.784
C7 -0.286 -0.089 0.736
C8 0.147 0.017 -0.635
C9 -0.577 -0.452 -1.668
C10 -0.213 -0.382 -3.080
C11 -1.063 -0.935 -4.040
C12 -0.718 -0.871 -5.384
N13 0.399 -0.302 -5.838
C14 1.212 0.229 -4.916
C15 0.960 0.216 -3.554
H16 0.985 0.077 6.220
H17 0.176 1.621 6.080
H18 1.631 1.202 4.041
H19 -0.984 -0.218 3.320
H20 1.380 0.860 1.605
H21 -1.240 -0.572 0.921
H22 1.100 0.501 -0.810
H23 -1.526 -0.933 -1.452
H24 -1.987 -1.411 -3.741
H25 -1.372 -1.300 -6.131
H26 2.115 0.690 -5.295
H27 1.672 0.668 -2.880

## N#CCCN(C=O)CC(F)(F)F

Angles: N1–C2–C3 176°, C2–C3–C4 110°, C3–C4–N5 112°, C4–N5–C6 118°, C4–N5–C8 121°, C6–N5–C8 121°, N5–C6–O7 124°, N5–C8–C9 112°, C8–C9–F10 111°, C8–C9–F11 112°, C8–C9–F12 110°, F10–C9–F11 107°, F10–C9–F12 108°, F11–C9–F12 108°

atom x y z
N1 1.133 2.828 -1.031
C2 0.144 2.485 -0.541
C3 -1.080 1.960 0.064
C4 -1.159 0.442 -0.117
N5 -0.016 -0.229 0.481
C6 0.017 -0.353 1.836
O7 -0.856 0.060 2.569
C8 1.067 -0.717 -0.333
C9 0.784 -2.091 -0.906
F10 0.584 -2.990 0.061
F11 -0.303 -2.094 -1.684
F12 1.814 -2.505 -1.644
H13 -1.942 2.438 -0.399
H14 -1.086 2.198 1.126
H15 -1.200 0.181 -1.170
H16 -2.062 0.082 0.370
H17 0.919 -0.860 2.202
H18 1.271 -0.035 -1.155
H19 1.971 -0.800 0.267

## N#C[C@H](N)CF

Angles: N1–C2–C3 178°, C2–C3–N4 114°, C2–C3–C5 110°, N4–C3–C5 109°, C3–C5–F6 109°

atom x y z
N1 -0.902 -1.862 1.672
C2 -0.329 -1.113 1.003
C3 0.413 -0.128 0.183
N4 0.339 1.231 0.688
C5 -0.082 -0.156 -1.249
F6 -1.395 0.278 -1.278
H7 1.458 -0.441 0.169
H8 0.655 1.275 1.647
H9 -0.623 1.546 0.671
H10 -0.047 -1.161 -1.663
H11 0.513 0.533 -1.844

## O=C/C(=C\C1CCC1)C1CC1

Angles: O1–C2–C3 123°, C2–C3–C4 122°, C2–C3–C9 115°, C4–C3–C9 123°, C3–C4–C5 129°, C4–C5–C6 117°, C4–C5–C8 117°, C6–C5–C8 87°, C5–C6–C7 89°, C6–C7–C8 88°, C5–C8–C7 89°, C3–C9–C10 119°, C3–C9–C11 122°, C10–C9–C11 60°, C9–C10–C11 60°, C9–C11–C10 60°

atom x y z
O1 -2.393 -1.815 1.788
C2 -1.542 -1.527 0.973
C3 -1.008 -0.158 0.819
C4 -0.115 0.147 -0.142
C5 0.525 -0.737 -1.149
C6 0.407 -0.324 -2.640
C7 1.870 -0.773 -2.840
C8 2.064 -0.632 -1.317
C9 -1.542 0.835 1.784
C10 -0.853 1.016 3.111
C11 -0.822 2.115 2.085
H12 -1.142 -2.298 0.298
H13 0.192 1.187 -0.216
H14 0.243 -1.782 -1.039
H15 0.311 0.758 -2.727
H16 -0.373 -0.800 -3.231
H17 1.927 -1.814 -3.154
H18 2.500 -0.171 -3.490
H19 2.406 0.370 -1.054
H20 2.677 -1.365 -0.798
H21 -2.622 0.865 1.831
H22 0.060 0.460 3.266
H23 -1.471 1.141 3.986
H24 -1.421 2.994 2.263
H25 0.121 2.306 1.592

## O=C(O)N(CCl)C1CC1

Angles: O1–C2–O3 123°, O1–C2–N4 125°, O3–C2–N4 112°, C2–N4–C5 116°, C2–N4–C7 121°, C5–N4–C7 118°, N4–C5–Cl6 112°, N4–C7–C8 117°, N4–C7–C9 119°, C8–C7–C9 60°, C7–C8–C9 60°, C7–C9–C8 60°

atom x y z
O1 -1.459 2.114 -1.218
C2 -1.074 0.986 -1.026
O3 -1.563 -0.084 -1.684
N4 -0.116 0.630 -0.105
C5 0.663 1.692 0.426
Cl6 2.107 2.066 -0.599
C7 0.462 -0.686 -0.101
C8 0.751 -1.303 1.236
C9 -0.366 -1.831 0.380
H10 -2.230 0.278 -2.279
H11 1.060 1.415 1.395
H12 0.074 2.598 0.465
H13 1.171 -0.873 -0.896
H14 1.654 -1.884 1.328
H15 0.472 -0.739 2.113
H16 -1.374 -1.603 0.685
H17 -0.236 -2.779 -0.119